Computed reaction enthalpies from bond strengths (isolated molecules, 298.15 K, bond dissociation enthalpies in kcal/mol, ±0.5 kcal/mol)

COC(=S)CC(C)(C)C + hydrogen, [H][H] -> methane, C + CC(C)(C)CC(O)=S: ΔH -22.0 kcal/mol
  broken: C-O in COC(=S)CC(C)(C)C 62.5, H-H in hydrogen, [H][H] 104.1
  formed: C-H in methane, C 104.7, O-H in CC(C)(C)CC(O)=S 83.9